Conformers, computed (gas phase, atoms numbered as in the SMILES, hydrogens last, from a machine-learned potential, ±0.4 kJ/mol)

**C=CN[C@H](F)C=C**

conformer	shape	relative energy (kJ/mol)
1	C1-C2-N3-C4 153°; C2-N3-C4-F5 -68°; N3-C4-C6-C7 120°	0.00
2	C1-C2-N3-C4 154°; C2-N3-C4-F5 -71°; N3-C4-C6-C7 -22°	0.66
3	C1-C2-N3-C4 -3°; C2-N3-C4-F5 -67°; N3-C4-C6-C7 120°	0.85
4	C1-C2-N3-C4 -3°; C2-N3-C4-F5 -69°; N3-C4-C6-C7 -24°	1.91
5	C1-C2-N3-C4 -2°; C2-N3-C4-F5 -67°; N3-C4-C6-C7 -123°	4.50

**C=CN[C@H]([SiH3])C=C**

conformer	shape	relative energy (kJ/mol)
1	C1-C2-N3-C4 9°; C2-N3-C4-Si5 -162°; N3-C4-C6-C7 9°	0.00
2	C1-C2-N3-C4 -153°; C2-N3-C4-Si5 -165°; N3-C4-C6-C7 7°	2.79
3	C1-C2-N3-C4 13°; C2-N3-C4-Si5 -170°; N3-C4-C6-C7 -140°	3.29
4	C1-C2-N3-C4 -148°; C2-N3-C4-Si5 -173°; N3-C4-C6-C7 -129°	7.51
5	C1-C2-N3-C4 153°; C2-N3-C4-Si5 53°; N3-C4-C6-C7 11°	7.69

**COc1ccc(/C=C/O)cc1**

conformer	shape	relative energy (kJ/mol)
1	C1-O2-C3-C4 180°; C5-C6-C7-C8 17°; C7-C8-O9-H19 2°	0.00
2	C1-O2-C3-C4 180°; C5-C6-C7-C8 155°; C7-C8-O9-H19 -1°	0.48
3	C1-O2-C3-C4 -179°; C5-C6-C7-C8 -17°; C7-C8-O9-H19 176°	4.37

**N#C/C=C/O**

conformer	shape	relative energy (kJ/mol)
1	C3-C4-O5-H8 0°	0.00
2	C3-C4-O5-H8 -179°	2.00

**N#C/C=C\O**

conformer	shape	relative energy (kJ/mol)
1	C3-C4-O5-H8 0°	0.00
2	C3-C4-O5-H8 -179°	14.74

**O/C=C/Cc1ccccc1**

conformer	shape	relative energy (kJ/mol)
1	H11-O1-C2-C3 0°; C2-C3-C4-C5 -117°; C3-C4-C5-C6 52°	0.00
2	H11-O1-C2-C3 0°; C2-C3-C4-C5 0°; C3-C4-C5-C6 -89°	1.36
3	H11-O1-C2-C3 180°; C2-C3-C4-C5 0°; C3-C4-C5-C6 -90°	4.65
4	H11-O1-C2-C3 -179°; C2-C3-C4-C5 119°; C3-C4-C5-C6 133°	5.39
5	H11-O1-C2-C3 179°; C2-C3-C4-C5 -120°; C3-C4-C5-C6 -96°	6.60